## Conformers, computed (isolated molecules, atoms numbered as in the SMILES, hydrogens last, machine-learned potential, ±0.004 eV)

### CC(=O)[C@H]1SC[C@@H](F)[C@H]2C[C@H](C(C)C)[C@H]21

conformer,shape,ΔE (eV)
1,C1-C2-C4-S5 89°; C10-C11-C12-C13 69°,0.000
2,C1-C2-C4-S5 -22°; C10-C11-C12-C13 -61°,0.009
3,C1-C2-C4-S5 -20°; C10-C11-C12-C13 66°,0.010
4,C1-C2-C4-S5 50°; C10-C11-C12-C13 -62°,0.016
5,C1-C2-C4-S5 6°; C10-C11-C12-C13 67°,0.054

### CC(=O)c1cc(F)nc(C(N)=O)c1

conformer,shape,ΔE (eV)
1,C1-C2-C4-C5 -179°; N8-C9-C10-N11 1°; C9-C10-N11-H18 -1°,0.000
2,C1-C2-C4-C5 1°; N8-C9-C10-N11 0°; C9-C10-N11-H18 -1°,0.059